# Reaction enthalpies from bond strengths (computed, isolated molecules, 298.15 K, bond dissociation enthalpies in kJ/mol, from a machine-learned potential, ±2 kJ/mol)

O=C(O)NO + C (methane) → CC(=O)O (acetic acid) + NO (hydroxylamine); broken C-N in O=C(O)NO 333.8, C-H in C (methane) 438.0; formed C-C in CC(=O)O (acetic acid) 392.3, N-H in NO (hydroxylamine) 354.8; ΔH 771.8 - 747.1 = 24.7 kJ/mol

CC(C)C1CCOC1=O + BrBr (bromine) → CC(C)C1CC(Br)OC1=O + Br (hydrogen bromide); broken C-H in CC(C)C1CCOC1=O 406.2, Br-Br in BrBr (bromine) 192.5; formed C-Br in CC(C)C1CC(Br)OC1=O 288.7, H-Br in Br (hydrogen bromide) 364.7; ΔH 598.7 - 653.4 = -54.7 kJ/mol